Conformers of CC(=O)N[C@]1(O)CC[C@@H](Cl)[C@@H]1Sc1cccc(C)n1, computed (isolated molecules, atoms numbered as in the SMILES, hydrogens last, ±0.4 kJ/mol)

| conformer | shape | relative energy (kJ/mol) |
| --- | --- | --- |
| 1 | C1-C2-N4-C5 177°; C2-N4-C5-O6 -179°; N4-C5-O6-H24 83°; C9-C11-S12-C13 155°; C11-S12-C13-C14 -163°; hydrogen bond O6-H···N19 1.88 Å | 0.0 |
| 2 | C1-C2-N4-C5 172°; C2-N4-C5-O6 49°; N4-C5-O6-H24 -48°; C9-C11-S12-C13 -47°; C11-S12-C13-C14 143°; hydrogen bond N4-H···N19 1.96 Å; hydrogen bond O6-H···O3 1.87 Å | 11.4 |
| 3 | C1-C2-N4-C5 -173°; C2-N4-C5-O6 53°; N4-C5-O6-H24 -60°; C9-C11-S12-C13 153°; C11-S12-C13-C14 -143°; hydrogen bond N4-H···N19 1.95 Å; hydrogen bond O6-H···O3 2.08 Å | 14.6 |
| 4 | C1-C2-N4-C5 -178°; C2-N4-C5-O6 -56°; N4-C5-O6-H24 60°; C9-C11-S12-C13 67°; C11-S12-C13-C14 -170°; hydrogen bond O6-H···O3 2.08 Å | 20.1 |
| 5 | C1-C2-N4-C5 -177°; C2-N4-C5-O6 -47°; N4-C5-O6-H24 50°; C9-C11-S12-C13 165°; C11-S12-C13-C14 -49°; hydrogen bond O6-H···O3 1.88 Å | 22.9 |